Conformers of C[C@@H]1N[C@@H]1CSc1coc(N(O)CN)n1, computed (gas phase, atoms numbered as in the SMILES, hydrogens last, machine-learned potential, ±0.1 kcal/mol)

conformer  shape                                                                                                                              relative energy (kcal/mol)
1          N3-C4-C5-S6 -167°; C4-C5-S6-C7 75°; C5-S6-C7-C8 -117°; O9-C10-N11-O12 -47°; C10-N11-O12-H25 113°                                   0.00
2          N3-C4-C5-S6 88°; C4-C5-S6-C7 -55°; C5-S6-C7-C8 122°; O9-C10-N11-O12 -169°; C10-N11-O12-H25 -100°                                   1.93
3          N3-C4-C5-S6 -152°; C4-C5-S6-C7 -65°; C5-S6-C7-C8 137°; O9-C10-N11-O12 173°; C10-N11-O12-H25 -2°; hydrogen bond O12-H···N15 2.00 Å  2.03
4          N3-C4-C5-S6 -152°; C4-C5-S6-C7 -65°; C5-S6-C7-C8 134°; O9-C10-N11-O12 -52°; C10-N11-O12-H25 114°                                   2.16
5          N3-C4-C5-S6 103°; C4-C5-S6-C7 -78°; C5-S6-C7-C8 6°; O9-C10-N11-O12 172°; C10-N11-O12-H25 3°; hydrogen bond O12-H···N15 1.99 Å      2.27